## Geometry, computed (gas phase, Å, at the energy minimum)

24
C10H10FNO2
C 1.569 1.560 -1.370
H 1.871 0.768 -2.041
H -0.431 2.051 1.324
C -0.390 -0.563 -1.296
H 2.822 3.045 -2.266
C 0.279 2.289 0.546
C 1.743 3.836 -0.588
H -0.500 0.079 -2.165
C 0.652 1.308 -0.360
N -0.734 -1.772 -1.319
C -1.532 -3.617 1.865
C 0.834 3.557 0.428
H -1.921 -1.634 1.128
O 0.106 0.043 -0.189
C -0.550 -2.583 -0.181
O 0.452 -3.233 -0.014
H 2.168 4.825 -0.678
H -0.678 -3.339 2.478
H -2.625 -2.908 0.151
H 0.551 4.329 1.129
C -1.744 -2.638 0.735
C 2.108 2.838 -1.483
F -2.663 -3.613 2.672
H -1.386 -4.628 1.493

Structure: O=C(CCF)/N=C\Oc1ccccc1

26
C11H9F4NO
F -0.902 4.365 2.982
C -0.356 1.330 0.008
O -1.910 -3.093 -1.707
F 1.172 4.373 2.419
C -0.003 2.359 2.151
H 0.048 1.052 3.849
C -0.634 -1.146 -0.149
H -0.203 -3.744 -3.449
N -0.732 -1.136 -1.420
H 2.034 -2.705 -3.676
H -0.703 -2.080 0.413
H 1.530 -1.346 -2.642
C -0.276 -0.018 2.011
H -0.366 -2.083 -4.034
F 1.749 -3.121 -1.731
H -0.325 -0.988 2.488
C -0.150 2.467 0.767
C -0.068 1.124 2.778
H -0.097 3.438 0.296
C -0.065 -2.699 -3.184
C 1.379 -2.401 -2.863
F 0.548 3.358 4.214
C -0.419 0.078 0.629
H -0.468 1.388 -1.064
C -0.991 -2.383 -2.034
C 0.207 3.613 2.949

Structure: O=C(CCF)/N=C/c1ccc(C(F)(F)F)cc1

26
C11H9F4NO
H 2.539 -1.824 1.115
F -0.496 1.301 4.446
H -1.647 1.699 -3.917
F 0.608 2.798 3.370
C 0.723 -1.037 0.288
C -1.808 0.925 -3.169
C 0.676 0.607 2.534
C 0.855 -1.930 -0.878
F 1.655 1.333 4.552
H 0.251 0.443 -2.790
H 2.498 -0.365 3.112
H -2.750 0.414 -3.348
H 1.699 -2.616 -0.818
H -1.132 -0.046 -0.240
H -1.149 1.400 1.722
C -0.966 -1.249 -2.259
N 0.156 -2.005 -1.936
C -0.323 -0.124 0.469
C -0.341 0.695 1.586
C 1.731 -1.116 1.250
C -0.659 -0.049 -3.135
O -2.090 -1.600 -1.986
F -1.901 1.557 -1.932
H -0.460 -0.422 -4.142
C 0.617 1.509 3.732
C 1.715 -0.299 2.373

Structure: O=C(CCF)/N=C\c1ccc(C(F)(F)F)cc1

23
C10H9ClFNO
O 2.047 -2.107 0.557
H 3.042 0.755 -0.521
N 0.800 -0.448 -0.448
H 3.427 -0.623 -1.533
H 0.037 -0.815 1.432
C 2.007 -1.056 -0.038
Cl -5.602 1.672 -0.664
H 5.349 -0.208 -0.083
C -1.464 0.106 0.140
C -4.013 1.072 -0.351
H -1.035 0.623 -1.893
C -2.429 0.092 1.147
H -2.178 -0.302 2.123
C -0.133 -0.426 0.425
C 3.239 -0.316 -0.501
H -4.465 0.564 1.680
C -1.791 0.615 -1.120
C -3.710 0.573 0.908
F 4.270 -0.042 1.600
H -3.330 1.492 -2.339
H 4.553 -1.696 0.499
C -3.063 1.099 -1.370
C 4.442 -0.625 0.351

Structure: O=C(CCF)/N=C/c1ccc(Cl)cc1

23
C10H9F2NO
C -3.377 0.611 -0.912
C -0.014 -0.509 0.338
C 4.477 0.362 -0.083
C -2.276 -0.702 1.286
C -1.450 -0.259 0.253
H -1.359 0.742 -1.637
H -1.841 -1.212 2.135
F -5.491 0.354 0.065
H 2.735 1.534 -0.544
H 0.342 -1.042 1.224
C 3.145 0.548 -0.759
C -2.010 0.401 -0.846
H 5.226 1.035 -0.494
C -3.650 -0.500 1.233
H -4.309 -0.836 2.019
H 4.814 -0.669 -0.160
N 0.807 -0.136 -0.568
C -4.169 0.153 0.131
H 3.268 0.487 -1.844
H -3.838 1.116 -1.748
C 2.152 -0.519 -0.366
F 4.343 0.661 1.267
O 2.476 -1.621 0.009

Structure: O=C(CCF)/N=C/c1ccc(F)cc1

23
C10H9F2NO
N 1.627 -1.465 -0.663
H 0.880 -1.153 3.126
C -0.314 0.610 3.313
H -0.851 -1.521 -1.448
H -0.146 0.127 -3.918
H 1.892 -1.940 1.262
O 1.753 0.155 -2.268
H -0.480 0.519 4.375
H 0.233 1.066 -0.497
C -0.864 1.671 2.616
H -1.707 -0.714 -3.700
H -1.123 2.692 0.755
C 1.128 -0.732 -1.733
C 0.442 -0.312 2.605
C 0.642 -0.181 1.227
C -0.853 -0.269 -3.193
C 0.079 0.914 0.560
C 1.429 -1.237 0.572
F -1.598 2.569 3.286
C -0.680 1.843 1.255
C -0.188 -1.259 -2.274
F -1.328 0.801 -2.441
H 0.027 -2.183 -2.816

Structure: O=C(CCF)/N=C\c1ccc(F)cc1